Calculated conformers (isolated molecules, atoms numbered as in the SMILES, hydrogens last, from a machine-learned potential, ±0.4 kJ/mol)

C#CN(O)/C(F)=C/c1nsc(/C=C\S)n1:

conformer	shape	energy above the lowest (kJ/mol)
1	C2-N3-O4-H17 -116°; C2-N3-C5-F6 173°; C5-C7-C8-N9 -180°; S10-C11-C12-C13 -180°; C12-C13-S14-H21 0°	0.00
2	C2-N3-O4-H17 -109°; C2-N3-C5-F6 40°; C5-C7-C8-N9 179°; S10-C11-C12-C13 179°; C12-C13-S14-H21 0°	4.65
3	C2-N3-O4-H17 -108°; C2-N3-C5-F6 39°; C5-C7-C8-N9 2°; S10-C11-C12-C13 -179°; C12-C13-S14-H21 0°	9.59
4	C2-N3-O4-H17 -109°; C2-N3-C5-F6 40°; C5-C7-C8-N9 1°; S10-C11-C12-C13 -180°; C12-C13-S14-H21 180°	17.35

C#CN(O)/C(F)=C\c1nsc(/C=C/S)n1:

conformer	shape	energy above the lowest (kJ/mol)
1	C2-N3-O4-H17 125°; C2-N3-C5-F6 17°; C5-C7-C8-N9 1°; S10-C11-C12-C13 -179°; C12-C13-S14-H21 0°; hydrogen bond O4-H···N9 1.78 Å	0.00
2	C2-N3-O4-H17 130°; C2-N3-C5-F6 15°; C5-C7-C8-N9 177°; S10-C11-C12-C13 -174°; C12-C13-S14-H21 1°; hydrogen bond O4-H···N15 1.76 Å	0.36
3	C2-N3-O4-H17 130°; C2-N3-C5-F6 16°; C5-C7-C8-N9 177°; S10-C11-C12-C13 -174°; C12-C13-S14-H21 -177°; hydrogen bond O4-H···N15 1.76 Å	0.51
4	C2-N3-O4-H17 130°; C2-N3-C5-F6 14°; C5-C7-C8-N9 177°; S10-C11-C12-C13 6°; C12-C13-S14-H21 1°; hydrogen bond O4-H···N15 1.78 Å	3.33

C#CN(O)/C(F)=C\c1nsc(/C=C\S)n1:

conformer	shape	energy above the lowest (kJ/mol)
1	C2-N3-O4-H17 -124°; C2-N3-C5-F6 -17°; C5-C7-C8-N9 -2°; S10-C11-C12-C13 179°; C12-C13-S14-H21 0°; hydrogen bond O4-H···N9 1.78 Å	0.00
2	C2-N3-O4-H17 125°; C2-N3-C5-F6 17°; C5-C7-C8-N9 -178°; S10-C11-C12-C13 -166°; C12-C13-S14-H21 3°; hydrogen bond O4-H···N15 1.88 Å	4.47
3	C2-N3-O4-H17 -121°; C2-N3-C5-F6 -17°; C5-C7-C8-N9 177°; S10-C11-C12-C13 170°; C12-C13-S14-H21 -179°; hydrogen bond O4-H···N15 1.89 Å	5.93
4	C2-N3-O4-H17 -125°; C2-N3-C5-F6 -17°; C5-C7-C8-N9 -1°; S10-C11-C12-C13 178°; C12-C13-S14-H21 -179°; hydrogen bond O4-H···N9 1.78 Å	6.82

O=C1N[C@H](c2ccc(Cl)cc2)[C@H]1CCl:

conformer	shape	energy above the lowest (kJ/mol)
1	N3-C4-C5-C6 -24°; C4-C12-C13-Cl14 -71°	0.00
2	N3-C4-C5-C6 -35°; C4-C12-C13-Cl14 47°	1.90
3	N3-C4-C5-C6 151°; C4-C12-C13-Cl14 177°	11.90

CO/C(CF)=N\CC(C)(C)C:

conformer	shape	energy above the lowest (kJ/mol)
1	C1-O2-C3-C4 6°; O2-C3-C4-F5 61°; C3-N6-C7-C8 177°; N6-C7-C8-C9 -179°	0.00
2	C1-O2-C3-C4 -1°; O2-C3-C4-F5 -62°; C3-N6-C7-C8 179°; N6-C7-C8-C9 -62°	0.19
3	C1-O2-C3-C4 -1°; O2-C3-C4-F5 -58°; C3-N6-C7-C8 -173°; N6-C7-C8-C9 61°	0.31
4	C1-O2-C3-C4 -1°; O2-C3-C4-F5 -60°; C3-N6-C7-C8 107°; N6-C7-C8-C9 -63°	2.89
5	C1-O2-C3-C4 0°; O2-C3-C4-F5 62°; C3-N6-C7-C8 -130°; N6-C7-C8-C9 -179°	3.18

Cc1ncc([N+](=O)[O-])c(B(O)O)c1C(C)(C)CC(N)=O:

conformer	shape	energy above the lowest (kJ/mol)
1	C4-C5-N6-O7 -169°; C5-C9-B10-O11 89°; C9-B10-O11-H25 8°; C9-B10-O12-H26 179°; C9-C13-C14-C15 -80°; hydrogen bond O11-H···O20 1.82 Å	0.00
2	C4-C5-N6-O7 9°; C5-C9-B10-O11 -101°; C9-B10-O11-H25 176°; C9-B10-O12-H26 -174°; C9-C13-C14-C15 168°; hydrogen bond N19-H···O11 2.07 Å	13.87
3	C4-C5-N6-O7 1°; C5-C9-B10-O11 -94°; C9-B10-O11-H25 179°; C9-B10-O12-H26 -10°; C9-C13-C14-C15 130°	17.25
4	C4-C5-N6-O7 166°; C5-C9-B10-O11 -84°; C9-B10-O11-H25 175°; C9-B10-O12-H26 -174°; C9-C13-C14-C15 -25°	22.84